Bonds broken and formed (calculated, gas phase, 298.15 K, bond dissociation enthalpies in kcal/mol, machine-learned potential, ±0.5 kcal/mol)

CC(=O)C#CCC(F)F + chloromethane (CCl) -> CC(F)F + CC(=O)C#CCCl; broken C-C in CC(=O)C#CCC(F)F 81.6, C-Cl in chloromethane (CCl) 83.6; formed C-C in CC(F)F 97.1, C-Cl in CC(=O)C#CCCl 68.3; ΔH 165.2 - 165.4 = -0.2 kcal/mol

CC(=O)CC#CCC=O + hydrogen chloride (Cl) -> CC(=O)C(Cl)C#CCC=O + hydrogen ([H][H]); broken C-H in CC(=O)CC#CCC=O 83.6, Cl-H in hydrogen chloride (Cl) 103.0; formed C-Cl in CC(=O)C(Cl)C#CCC=O 63.8, H-H in hydrogen ([H][H]) 104.1; ΔH 186.6 - 167.9 = 18.7 kcal/mol

CC(=O)CC#CCCl + hydrogen sulfide (S) -> CC(=O)CS + chloromethylacetylene (C#CCCl); broken C-C in CC(=O)CC#CCCl 119.1, S-H in hydrogen sulfide (S) 90.9; formed C-S in CC(=O)CS 68.3, C-H in chloromethylacetylene (C#CCCl) 133.9; ΔH 210.0 - 202.2 = 7.8 kcal/mol

CC(=O)CC#CCO + methane (C) -> COCC#CCC(C)=O + hydrogen ([H][H]); broken O-H in CC(=O)CC#CCO 106.1, C-H in methane (C) 104.7; formed O-C in COCC#CCC(C)=O 84.7, H-H in hydrogen ([H][H]) 104.1; ΔH 210.8 - 188.8 = 22.0 kcal/mol